Calculated positions (Å), a relaxed molecule. Atoms in no particular order

atom x y z
H1 -2.638 -0.327 -1.569
H2 -2.444 -1.022 0.043
H3 -0.903 1.377 -1.051
C4 2.124 0.724 1.723
H5 -0.946 -1.012 -3.128
C6 -1.275 0.773 -0.220
H7 -0.952 -2.393 -1.266
H8 -1.948 1.389 0.375
H9 1.411 1.570 -0.127
C10 -0.093 0.236 0.593
H11 2.891 1.479 1.897
C12 0.375 -1.010 -0.194
C13 -1.924 -0.496 -0.761
H14 -0.478 -0.094 1.564
O15 -0.246 -0.881 -2.485
H16 0.561 -1.857 0.463
H17 0.571 2.150 1.299
H18 2.606 -0.141 1.268
H19 1.734 0.414 2.693
C20 -0.725 -1.327 -1.215
H21 1.296 -0.810 -0.743
C22 1.005 1.258 0.839

SMILES: CC[C@H]1CC[C@@H](O)C1